Vibrations, calculated (gas phase, harmonic)

C[P@@](CCCO)c1nccc2ccccc12, C13H16NOP

Frequencies (harmonic, cm-1): 31, 60, 86, 114, 149, 164, 176, 179, 198, 209, 248, 270, 292, 379, 395, 419, 437, 456, 472, 521, 540, 559, 618, 667, 679, 685, 728, 758, 782, 809, 812, 836, 840, 849, 887, 893, 915, 954, 978, 985, 1002, 1005, 1040, 1041, 1053, 1080, 1112, 1160, 1168, 1183, 1205, 1235, 1252, 1285, 1288, 1326, 1332, 1335, 1360, 1381, 1405, 1409, 1451, 1454, 1458, 1467, 1478, 1486, 1487, 1506, 1537, 1594, 1629, 1666, 2990, 3017, 3027, 3042, 3064, 3083, 3085, 3126, 3157, 3179, 3184, 3187, 3197, 3201, 3208, 3620
Zero-point energy: 695.4 kJ/mol
Entropy at 298.15 K (vibrations below 60 cm^-1 counted as 60): 508.3 J/(mol K)
Rotational constants (GHz): 0.775, 0.368, 0.319

C[P@@](CCCO)c1nccnc1Cc1ccnc2ccccc12, C18H20N3OP

Frequencies (harmonic, cm-1): 22, 35, 44, 54, 66, 84, 110, 123, 139, 153, 179, 185, 188, 210, 225, 249, 266, 297, 316, 348, 384, 420, 435, 438, 454, 459, 476, 483, 510, 526, 536, 550, 598, 629, 652, 657, 702, 721, 730, 778, 801, 804, 814, 827, 855, 858, 870, 886, 892, 898, 903, 909, 918, 935, 984, 990, 990, 1007, 1031, 1034, 1055, 1060, 1080, 1097, 1111, 1113, 1156, 1162, 1171, 1181, 1204, 1208, 1233, 1240, 1259, 1276, 1278, 1295, 1311, 1322, 1326, 1365, 1380, 1397, 1400, 1408, 1425, 1438, 1458, 1460, 1465, 1467, 1474, 1474, 1485, 1499, 1518, 1550, 1571, 1594, 1613, 1636, 1662, 3015, 3017, 3030, 3042, 3050, 3069, 3080, 3098, 3102, 3131, 3143, 3164, 3175, 3184, 3191, 3193, 3196, 3207, 3212, 3740
Zero-point energy: 918.4 kJ/mol
Entropy at 298.15 K (vibrations below 60 cm^-1 counted as 60): 624.0 J/(mol K)
Rotational constants (GHz): 0.289, 0.262, 0.170